# Proton affinities (calculated, gas phase, 298.15 K, ±0.5 kcal/mol)

## C=CC1CCN(C(N)=O)C1

ion formed              atom  proton affinity (kcal/mol)
C=CC1CCN(C(N)=[OH+])C1  O     222.0

## C=CC1CCN(C)C1

ion formed         atom  proton affinity (kcal/mol)
C=CC1CC[NH+](C)C1  N     231.8

## C=CC1CCN(C2CC2)C1

ion formed             atom  proton affinity (kcal/mol)
C=CC1CC[NH+](C2CC2)C1  N     231.9